Electron affinities of radicals (computed, gas phase, 298.15 K, ±0.5 kcal/mol)

{"radical": "FC(F)(F)N1CC[N]C1", "anion": "FC(F)(F)N1CC[N-]C1", "electron_affinity_kcal_per_mol": 31.0}